Conformers of CC(C)/N=C\C=C\C=O (calculated, isolated molecules, atoms numbered as in the SMILES, hydrogens last, ±0.4 kJ/mol):

{"conformer": "1", "shape": "C1-C2-N4-C5 147°; N4-C5-C6-C7 178°; C6-C7-C8-O9 -180°", "delta_e_kj_per_mol": 0.00}
{"conformer": "2", "shape": "C1-C2-N4-C5 149°; N4-C5-C6-C7 179°; C6-C7-C8-O9 1°", "delta_e_kj_per_mol": 6.45}
{"conformer": "3", "shape": "C1-C2-N4-C5 108°; N4-C5-C6-C7 -44°; C6-C7-C8-O9 180°", "delta_e_kj_per_mol": 12.30}
{"conformer": "4", "shape": "C1-C2-N4-C5 -65°; N4-C5-C6-C7 -180°; C6-C7-C8-O9 -180°", "delta_e_kj_per_mol": 17.23}